Computed reaction enthalpies from bond strengths (isolated molecules, 298.15 K, bond dissociation enthalpies in kcal/mol, machine-learned potential, ±0.5 kcal/mol)

OCCNc1cccc(Br)c1 + ammonia, N → NCCNc1cccc(Br)c1 + water, O
Broken: C-O in OCCNc1cccc(Br)c1 95.5, N-H in ammonia, N 107.2
Formed: C-N in NCCNc1cccc(Br)c1 88.1, O-H in water, O 118.6
ΔH = 202.7 - 206.7 = -4.0 kcal/mol

CCOc1ncccn1 + hydrogen chloride, Cl → CC(Cl)Oc1ncccn1 + hydrogen, [H][H]
Broken: C-H in CCOc1ncccn1 97.4, Cl-H in hydrogen chloride, Cl 103.0
Formed: C-Cl in CC(Cl)Oc1ncccn1 83.6, H-H in hydrogen, [H][H] 104.1
ΔH = 200.4 - 187.7 = 12.7 kcal/mol